**Heats of reaction, calculated (isolated molecules, 298.15 K, machine-learned potential, ±0.8 kcal/mol)**

reaction	reaction enthalpy (kcal/mol)
C=CCC(Cc1ccc([N+](=O)[O-])cc1)OC(C)=O + chlorine (ClCl) → C=CCC(Cc1ccc([N+](=O)[O-])cc1Cl)OC(C)=O + hydrogen chloride (Cl)	-28.7
C=CCC(Cc1ccc([N+](=O)[O-])cc1)OC(C)=O + chlorine (ClCl) → C=CCC(OC(C)=O)C(Cl)c1ccc([N+](=O)[O-])cc1 + hydrogen chloride (Cl)	-27.5
C=CCCC(CC#N)OC(C)=O + water (O) → C=CCCC(CC(N)=O)OC(C)=O	-17.4
C=CCCC(CC#N)OC(C)=O + chlorine (ClCl) → C=CCCC(Cl)(CC#N)OC(C)=O + hydrogen chloride (Cl)	-26.7
C=CCCC(OC(C)=O)S(C)=O + hydrogen chloride (Cl) → CC(=O)OC(CCC(C)Cl)S(C)=O	-17.6
C=CCCC(OC(C)=O)S(C)=O + 1,3-butadiene (C=CC=C) → CC(=O)OC(CCC1CC=CCC1)S(C)=O	-39.6